Distorted molecules: computed positions (Å), displacements from the relaxed shape (Å), forces (eV/Å, ±0.009) and work on the way back, half of force times distance (eV); atoms in the order of the SMILES, hydrogens last

**C[S@](=O)/C=C/[C@@H](C=O)C1CC1**

23
positions, displacements, forces, work
C -2.69 2.19 -1.96 0.02 0.12 -0.01 1.11 -2.94 -0.37 0.16
S -0.80 2.52 -1.79 0.19 -0.06 -0.02 -1.48 0.84 -1.21 0.15
O -0.06 1.78 -2.83 0.17 -0.14 0.02 -0.59 0.23 0.08 0.07
C -0.72 1.59 -0.37 -0.02 -0.07 -0.09 -1.87 0.84 4.94 0.23
C 0.14 0.65 -0.13 -0.09 -0.05 0.15 4.33 0.64 -8.59 0.86
C 0.70 -0.13 0.88 0.09 0.01 -0.03 -2.23 4.90 6.82 0.18
C -0.56 0.00 1.96 -0.07 0.14 0.02 -1.48 -13.04 -30.66 1.17
O -0.45 0.33 2.89 -0.04 -0.05 -0.14 2.88 12.33 32.43 2.64
C 0.74 -1.47 0.63 -0.17 0.09 0.14 4.46 -8.61 -5.14 1.13
C 1.62 -2.66 1.50 -0.16 -0.25 0.14 -0.44 16.34 -2.36 2.17
C 2.32 -1.67 0.02 0.02 0.23 -0.02 -15.54 -14.99 0.43 1.88
H -2.65 1.04 -2.11 0.09 0.05 -0.06 -0.29 1.74 0.45 -0.02
H -3.42 2.47 -1.21 -0.14 0.06 -0.12 0.66 0.06 0.96 0.10
H -3.14 2.56 -2.84 -0.06 0.01 0.02 0.29 0.79 -1.43 0.02
H -1.25 1.96 0.57 0.01 -0.01 -0.03 -0.11 0.10 -1.62 -0.02
H 0.79 0.59 -1.21 0.05 0.09 0.01 -1.50 -0.57 2.48 0.05
H 1.59 0.44 1.43 0.09 0.15 0.05 -1.48 -1.61 -1.24 0.22
H -1.39 -0.68 1.59 0.02 -0.01 -0.04 -0.56 0.34 -0.48 0.00
H -0.04 -1.98 -0.19 -0.14 0.07 -0.16 1.90 1.73 2.34 0.26
H 1.63 -3.55 1.35 0.08 -0.09 -0.09 -0.12 -10.32 -1.56 -0.53
H 2.06 -1.97 2.15 -0.11 -0.01 -0.11 0.85 -0.63 2.23 0.17
H 2.37 -2.66 -0.77 -0.04 -0.05 0.00 -0.28 3.12 1.96 0.07
H 3.04 -1.19 -0.09 0.01 -0.08 -0.15 11.48 8.69 -0.47 0.25

Sum of the work: 11.21 eV. Energy above the relaxed shape: 11.56 eV

**N#CCBBr**

8
positions, displacements, forces, work
N -0.94 -2.42 0.51 0.01 -0.11 -0.04 3.13 4.63 -0.46 0.23
C -0.25 -1.42 0.40 0.03 -0.03 0.02 -3.34 -4.67 0.30 -0.02
C 0.54 -0.22 0.21 -0.01 -0.01 0.06 -0.45 0.52 -3.67 0.11
B -0.27 1.14 -0.36 -0.10 0.05 0.00 3.49 -2.53 1.50 0.24
Br -1.96 1.18 -0.78 0.06 0.03 -0.09 -3.62 -0.13 -0.85 0.07
H 1.39 -0.47 -0.56 0.05 -0.02 0.00 -1.38 0.51 1.38 0.04
H 0.98 0.04 1.11 -0.10 -0.01 0.03 1.18 0.60 1.86 0.03
H 0.32 2.10 -0.48 -0.14 0.03 0.07 0.98 1.08 -0.06 0.05

Sum of the work: 0.76 eV. Energy above the relaxed shape: 0.73 eV